A distorted molecule, computed positions (Å) and forces (kcal/mol/Å, ±0.2). Atoms in the order of the SMILES, hydrogens last

**C=C/C=C\N(C)CC(C)(C)C**

Energy above the relaxed shape: 41.1 kcal/mol

30
positions, forces
C -0.330 4.640 0.444 -0.1 -0.2 0.2
C 0.002 3.348 0.293 0.1 0.0 0.1
C -0.212 2.346 1.318 0.3 -0.1 -0.1
C 0.081 1.023 1.317 -1.5 -1.3 0.5
N 0.798 0.265 0.428 -4.1 -4.5 -5.6
C 1.695 0.864 -0.531 -0.2 -0.1 -0.3
C 0.739 -1.176 0.533 59.5 1.9 4.9
C -0.057 -1.962 -0.406 -213.4 69.2 65.5
C -0.146 -1.541 -1.794 41.2 -6.8 -40.2
C -0.179 -3.378 -0.105 40.0 -39.4 -7.5
C -1.726 -1.434 0.130 31.5 -8.7 -10.0
H -0.183 5.353 -0.353 0.1 0.2 -0.2
H -0.759 5.004 1.369 0.1 -0.1 -0.1
H 0.419 3.042 -0.656 0.0 0.0 -0.1
H -0.726 2.691 2.206 0.2 -0.1 0.0
H -0.287 0.439 2.153 -0.3 0.1 0.0
H 2.472 0.143 -0.782 0.2 -0.2 0.2
H 1.205 1.163 -1.461 0.0 0.1 0.0
H 2.164 1.744 -0.090 -0.1 0.0 0.2
H 1.718 -1.578 0.254 23.3 9.0 15.1
H 0.569 -1.437 1.582 -5.0 -3.8 -6.4
H 0.858 -1.807 -2.132 5.0 5.3 -26.7
H -0.864 -2.095 -2.401 1.0 -2.3 7.4
H -0.302 -0.480 -1.979 0.8 -1.2 8.6
H -0.936 -3.923 -0.669 0.6 7.8 -2.4
H -0.291 -3.639 0.949 1.2 7.7 -1.7
H 0.802 -3.720 -0.438 5.1 -27.3 3.0
H -2.491 -1.940 -0.461 4.9 -3.0 -3.1
H -1.896 -1.681 1.180 5.2 -2.0 0.2
H -1.859 -0.359 0.008 4.6 -0.3 -1.7

Bond to hydrogen, length, relaxed length, force on H away from its neighbour:
C1–H12 1.079 1.079 0.3
C1–H13 1.083 1.083 -0.2
C2–H14 1.081 1.081 0.1
C3–H15 1.082 1.082 -0.1
C4–H16 1.084 1.084 0.0
C6–H17 1.089 1.089 0.2
C6–H18 1.093 1.093 0.0
C6–H19 1.090 1.090 0.0
C7–H20 1.094 1.094 13.7
C7–H21 1.094 1.094 -4.5
C9–H22 1.092 1.092 11.6
C9–H23 1.091 1.091 -3.6
C9–H24 1.088 1.088 -2.7
C10–H25 1.090 1.090 -3.1
C10–H26 1.092 1.092 -3.6
C10–H27 1.091 1.091 12.2
C11–H28 1.091 1.091 -0.4
C11–H29 1.092 1.092 -0.2
C11–H30 1.090 1.090 -0.7